Calculated torsional energies (gas phase, the rest relaxed at each angle, atoms numbered as in the SMILES, hydrogens last, machine-learned potential, ±0.1 kcal/mol)

N#C/C=C/C(N)=O:

C3-C4-C5-N6 angle (degrees)  torsional energy (kcal/mol)
0                            2.9
30                           2.3
60                           3.3
90                           4.7
120                          3.7
150                          1.1
180                          0.0
210                          1.1
240                          3.7
270                          4.7
300                          3.3
330                          2.3

ClC[P@@H]Cl:

Cl1-C2-P3-Cl4 angle (degrees)  torsional energy (kcal/mol)
0                              5.8
30                             5.7
60                             2.0
90                             1.4
120                            3.2
150                            2.6
180                            0.3
210                            0.7
240                            3.3
270                            2.8
300                            0.7
330                            2.2

C=CC[C@@H]1CSCS1:

C2-C3-C4-C5 angle (degrees)  torsional energy (kcal/mol)
0                            4.5
30                           2.5
60                           1.8
90                           2.5
120                          4.7
150                          2.5
180                          0.3
210                          1.5
240                          3.1
270                          1.1
300                          0.0
330                          2.3